Enthalpies of isomers of C12H15NO2, calculated (isolated molecules, 298.15 K, from a machine-learned potential, ±1 kJ/mol)

| isomer | enthalpy above the lowest of these (kJ/mol) |
| --- | --- |
| C/N=C(\Cc1ccc(OC)cc1)[C@@H]1CO1 | 0.0 |
| C/N=C(/Cc1ccc(OC)cc1)[C@@H]1CO1 | 3.1 |